**Conformers, calculated (gas phase, atoms numbered as in the SMILES, hydrogens last, ±0.1 kcal/mol)**

CC#CCCN

conformer: shape | relative energy (kcal/mol)
1: C3-C4-C5-N6 59°; C4-C5-N6-H14 61° | 0.00
2: C3-C4-C5-N6 -180°; C4-C5-N6-H14 59° | 0.72
3: C3-C4-C5-N6 -180°; C4-C5-N6-H14 -69° | 0.81
4: C3-C4-C5-N6 64°; C4-C5-N6-H14 -176° | 2.26

CC#CCCS(C)(=O)=O

1: C3-C4-C5-S6 78°; C4-C5-S6-C7 -74° | 0.00
2: C3-C4-C5-S6 -180°; C4-C5-S6-C7 180° | 0.40
3: C3-C4-C5-S6 178°; C4-C5-S6-C7 71° | 0.71
4: C3-C4-C5-S6 -73°; C4-C5-S6-C7 -169° | 2.50
5: C3-C4-C5-S6 56°; C4-C5-S6-C7 40° | 2.73

CC#CCCc1ccc(C#N)cc1

1: C3-C4-C5-C6 63°; C4-C5-C6-C7 -92° | 0.00
2: C3-C4-C5-C6 180°; C4-C5-C6-C7 89° | 0.28